Proton affinities, calculated (isolated molecules, 298.15 K, from a machine-learned potential, ±0.5 kcal/mol)

**NC(=O)C(Br)Cc1ccc(C(F)(F)F)cc1**

| ion formed | atom | proton affinity (kcal/mol) |
| --- | --- | --- |
| NC(=[OH+])C(Br)Cc1ccc(C(F)(F)F)cc1 | O | 205.1 |

**NC(Br)Cc1cccs1**

| ion formed | atom | proton affinity (kcal/mol) |
| --- | --- | --- |
| [NH3+]C(Br)Cc1cccs1 | N | 210.4 |

**NCC(Br)OC(F)(F)F**

| ion formed | atom | proton affinity (kcal/mol) |
| --- | --- | --- |
| [NH3+]CC(Br)OC(F)(F)F | N | 210.2 |

**NCCC(Br)C(=O)O**

| ion formed | atom | proton affinity (kcal/mol) |
| --- | --- | --- |
| [NH3+]CCC(Br)C(=O)O | N | 225.7 |

**NCCC(Br)C1CCC1**

| ion formed | atom | proton affinity (kcal/mol) |
| --- | --- | --- |
| [NH3+]CCC(Br)C1CCC1 | N | 222.5 |

**Nc1ccc(C(Br)CCC(=O)O)cc1**

| ion formed | atom | proton affinity (kcal/mol) |
| --- | --- | --- |
| [NH3+]c1ccc(C(Br)CCC(=O)O)cc1 | N | 210.3 |
| Nc1ccc(C(Br)CCC(O)=[OH+])cc1 | O | 201.8 |
| Nc1ccc(C(Br)CCC(=O)[OH2+])cc1 | O | 186.2 |

**Nc1ccc(C(Br)CO)cc1**

| ion formed | atom | proton affinity (kcal/mol) |
| --- | --- | --- |
| [NH3+]c1ccc(C(Br)CO)cc1 | N | 208.2 |
| Nc1ccc(C(Br)C[OH2+])cc1 | O | 193.2 |

**O=C(O)CC(Br)CC(F)(F)F**

| ion formed | atom | proton affinity (kcal/mol) |
| --- | --- | --- |
| OC(=[OH+])CC(Br)CC(F)(F)F | O | 192.2 |

**O=C(O)CC(Br)CC(F)F**

| ion formed | atom | proton affinity (kcal/mol) |
| --- | --- | --- |
| OC(=[OH+])CC(Br)CC(F)F | O | 192.8 |

**O=C(O)CC(Br)c1ccco1**

| ion formed | atom | proton affinity (kcal/mol) |
| --- | --- | --- |
| OC(=[OH+])CC(Br)c1ccco1 | O | 199.3 |
| O=C([OH2+])CC(Br)c1ccco1 | O | 181.7 |

**O=CCC(Br)OC(F)(F)F**

| ion formed | atom | proton affinity (kcal/mol) |
| --- | --- | --- |
| [OH+]=CCC(Br)OC(F)(F)F | O | 184.2 |

**O=CCC(Br)c1cccs1**

| ion formed | atom | proton affinity (kcal/mol) |
| --- | --- | --- |
| [OH+]=CCC(Br)c1cccs1 | O | 193.3 |